Vibrations (computed, isolated molecules, harmonic):

O=[N+]([O-])/C=C/C=C/C=C\CCO, C8H11NO3:

Vibrational wavenumbers, cm⁻¹: 14, 38, 63, 73, 97, 118, 187, 205, 239, 250, 260, 311, 374, 403, 459, 517, 593, 619, 713, 756, 771, 816, 846, 893, 957, 978, 992, 1000, 1028, 1034, 1071, 1083, 1155, 1187, 1217, 1235, 1240, 1278, 1305, 1316, 1318, 1326, 1340, 1384, 1450, 1454, 1503, 1532, 1576, 1632, 1678, 1688, 3005, 3043, 3057, 3114, 3148, 3158, 3166, 3174, 3190, 3251, 3856
Zero-point energy: 482.9 kJ/mol
Entropy at 298.15 K (vibrations below 60 cm^-1 counted as 60): 482.0 J/(mol K)
Rotational constants (GHz): 2.239, 0.239, 0.220

O=[N+]([O-])/C=C/C=C/C=C/CF, C7H8FNO2:

Vibrational wavenumbers, cm⁻¹: 46, 53, 56, 112, 135, 173, 202, 243, 283, 289, 378, 410, 493, 582, 680, 711, 756, 780, 847, 895, 942, 954, 990, 994, 1032, 1043, 1124, 1164, 1183, 1220, 1262, 1274, 1306, 1320, 1331, 1360, 1386, 1425, 1506, 1577, 1642, 1683, 1706, 3042, 3084, 3149, 3156, 3163, 3182, 3190, 3252
Zero-point energy: 375.4 kJ/mol
Entropy at 298.15 K (vibrations below 60 cm^-1 counted as 60): 445.9 J/(mol K)
Rotational constants (GHz): 5.725, 0.257, 0.247

O=[N+]([O-])/C=C/C=C\C=C\CF, C7H8FNO2:

Vibrational wavenumbers, cm⁻¹: 41, 53, 56, 127, 139, 173, 189, 244, 266, 299, 382, 455, 523, 647, 670, 705, 757, 772, 836, 868, 946, 964, 993, 997, 1020, 1043, 1060, 1129, 1182, 1236, 1262, 1274, 1293, 1307, 1345, 1384, 1424, 1455, 1506, 1578, 1626, 1682, 1702, 3042, 3083, 3154, 3157, 3180, 3196, 3212, 3250
Zero-point energy: 376.1 kJ/mol
Entropy at 298.15 K (vibrations below 60 cm^-1 counted as 60): 445.5 J/(mol K)
Rotational constants (GHz): 2.282, 0.368, 0.318

O=[N+]([O-])/C=C/C=C/C=C/OC(F)(F)F, C7H6F3NO3:

Vibrational wavenumbers, cm⁻¹: 20, 36, 42, 57, 104, 119, 150, 187, 206, 246, 291, 343, 389, 420, 452, 475, 515, 602, 625, 647, 708, 713, 755, 815, 848, 890, 909, 927, 972, 990, 1024, 1143, 1179, 1188, 1218, 1226, 1248, 1284, 1307, 1324, 1331, 1349, 1378, 1390, 1578, 1645, 1684, 1713, 3152, 3165, 3189, 3190, 3210, 3252
Zero-point energy: 345.9 kJ/mol
Entropy at 298.15 K (vibrations below 60 cm^-1 counted as 60): 494.5 J/(mol K)
Rotational constants (GHz): 3.292, 0.141, 0.139